Computed conformers (isolated molecules, atoms numbered as in the SMILES, hydrogens last, machine-learned potential, ±0.4 kJ/mol)

C#CC/C=C/O[C@H](C=C)C(F)F:

conformer: shape | ΔE (kJ/mol)
1: C2-C3-C4-C5 -2°; C4-C5-O6-C7 7°; C5-O6-C7-C8 -84°; O6-C7-C8-C9 -4°; O6-C7-C10-F11 -67° | 0.0
2: C2-C3-C4-C5 -122°; C4-C5-O6-C7 8°; C5-O6-C7-C8 -84°; O6-C7-C8-C9 -4°; O6-C7-C10-F11 -66° | 1.1
3: C2-C3-C4-C5 120°; C4-C5-O6-C7 9°; C5-O6-C7-C8 -84°; O6-C7-C8-C9 -5°; O6-C7-C10-F11 177° | 1.6
4: C2-C3-C4-C5 1°; C4-C5-O6-C7 176°; C5-O6-C7-C8 -82°; O6-C7-C8-C9 -3°; O6-C7-C10-F11 -66° | 2.1
5: C2-C3-C4-C5 -122°; C4-C5-O6-C7 -170°; C5-O6-C7-C8 -153°; O6-C7-C8-C9 2°; O6-C7-C10-F11 178° | 6.2

C#CC/C=C\O[C@H](C=C)C(F)F:

1: C2-C3-C4-C5 -117°; C4-C5-O6-C7 160°; C5-O6-C7-C8 -81°; O6-C7-C8-C9 -4°; O6-C7-C10-F11 176° | 0.0
2: C2-C3-C4-C5 -123°; C4-C5-O6-C7 -176°; C5-O6-C7-C8 -148°; O6-C7-C8-C9 4°; O6-C7-C10-F11 -64° | 2.4
3: C2-C3-C4-C5 -120°; C4-C5-O6-C7 -177°; C5-O6-C7-C8 -148°; O6-C7-C8-C9 3°; O6-C7-C10-F11 179° | 2.4
4: C2-C3-C4-C5 -132°; C4-C5-O6-C7 163°; C5-O6-C7-C8 -68°; O6-C7-C8-C9 126°; O6-C7-C10-F11 71° | 4.0

C#CC/C=C/O[C@H](C=C)Cc1ccccc1:

1: C2-C3-C4-C5 0°; C4-C5-O6-C7 -177°; C5-O6-C7-C8 -66°; O6-C7-C8-C9 125°; O6-C7-C10-C11 68° | 0.0
2: C2-C3-C4-C5 -2°; C4-C5-O6-C7 -157°; C5-O6-C7-C8 -160°; O6-C7-C8-C9 0°; O6-C7-C10-C11 -173° | 0.0
3: C2-C3-C4-C5 119°; C4-C5-O6-C7 2°; C5-O6-C7-C8 -160°; O6-C7-C8-C9 129°; O6-C7-C10-C11 64° | 1.5
4: C2-C3-C4-C5 1°; C4-C5-O6-C7 1°; C5-O6-C7-C8 -160°; O6-C7-C8-C9 129°; O6-C7-C10-C11 65° | 1.7
5: C2-C3-C4-C5 -121°; C4-C5-O6-C7 -1°; C5-O6-C7-C8 -158°; O6-C7-C8-C9 129°; O6-C7-C10-C11 65° | 2.4

C#CC/C=C\O[C@H](C=C)Cc1ccccc1:

1: C2-C3-C4-C5 112°; C4-C5-O6-C7 -169°; C5-O6-C7-C8 -85°; O6-C7-C8-C9 -4°; O6-C7-C10-C11 -67° | 0.0
2: C2-C3-C4-C5 125°; C4-C5-O6-C7 -175°; C5-O6-C7-C8 -76°; O6-C7-C8-C9 -8°; O6-C7-C10-C11 -176° | 1.3
3: C2-C3-C4-C5 125°; C4-C5-O6-C7 175°; C5-O6-C7-C8 -69°; O6-C7-C8-C9 128°; O6-C7-C10-C11 -174° | 1.7
4: C2-C3-C4-C5 130°; C4-C5-O6-C7 -152°; C5-O6-C7-C8 -161°; O6-C7-C8-C9 0°; O6-C7-C10-C11 -175° | 2.5
5: C2-C3-C4-C5 -122°; C4-C5-O6-C7 -159°; C5-O6-C7-C8 -160°; O6-C7-C8-C9 1°; O6-C7-C10-C11 -175° | 3.5